Heats of reaction, computed (gas phase, 298.15 K, from a machine-learned potential, ±3 kJ/mol)

| reaction | reaction enthalpy (kJ/mol) |
| --- | --- |
| O=[N+]([O-])CCC(Br)OC(F)(F)F = O=[N+]([O-])CC=COC(F)(F)F + Br | 70.0 |
| O=[N+]([O-])CCC(Br)OC(F)(F)F + C = CC(Br)OC(F)(F)F + CC[N+](=O)[O-] | 4.4 |
| O=[N+]([O-])CCC(Br)OC(F)(F)F + C = CCC[N+](=O)[O-] + FC(F)(F)OCBr | 25.1 |
| O=[N+]([O-])CCC(Br)OC(F)(F)F + ClCl = O=[N+]([O-])C(Cl)CC(Br)OC(F)(F)F + Cl | -98.6 |
| CSC(B(O)O)C(C)(CBr)C1(C)COc2nsnc21 + N = CSC(B(O)O)C(C)(CN)C1(C)COc2nsnc21 + Br | 32.8 |
| CSC(B(O)O)C(C)(CBr)C1(C)COc2nsnc21 + ClCl = CSC(B(O)O)C(C)(CBr)C1(C)c2nsnc2OC1Cl + Cl | -130.1 |
| CSC(B(O)O)C(C)(CBr)C1(C)COc2nsnc21 + Cl = CSC(B(O)O)C(C)(CCl)C1(C)COc2nsnc21 + Br | 0.5 |
| CSC(B(O)O)C(C)(CBr)C1(C)COc2nsnc21 + C = CC(CBr)C1(C)COc2nsnc21 + CSC(C)B(O)O | 3.4 |
| COCC(=O)C=CCC(=O)O + C = CCC=CC(=O)COC + O=CO | 33.9 |
| COCC(=O)C=CCC(=O)O + CN = CNC(=O)CC=CC(=O)COC + O | -36.9 |
| COCC(=O)C=CCC(=O)O + CO = COCC(=O)C=CCC(=O)OC + O | -20.5 |
| COCC(=O)C=CCC(=O)O + O = COCC(=O)C(O)CCC(=O)O | -51.0 |